# Computed reaction enthalpies from bond strengths (gas phase, 298.15 K, bond dissociation enthalpies in kcal/mol, ±0.5 kcal/mol)

C#CCCSC(C)=O + F (hydrogen fluoride) → C#CCCF + CC(=O)S; broken C-S in C#CCCSC(C)=O 78.3, F-H in F (hydrogen fluoride) 136.3; formed C-F in C#CCCF 113.4, S-H in CC(=O)S 88.6; ΔH 214.6 - 202.0 = 12.6 kcal/mol

C#CCSC(=O)CCC + N (ammonia) → CCCC(=O)SCN + C#C (acetylene); broken C-C in C#CCSC(=O)CCC 116.7, N-H in N (ammonia) 107.2; formed C-N in CCCC(=O)SCN 82.4, C-H in C#C (acetylene) 133.2; ΔH 223.9 - 215.6 = 8.3 kcal/mol